Computed conformers (gas phase, atoms numbered as in the SMILES, hydrogens last, machine-learned potential, ±0.1 kcal/mol)

**CCNc1ccc2c(c1)[nH]c1ncncc12**

conformer	shape	ΔE (kcal/mol)
1	C1-C2-N3-C4 -175°; C2-N3-C4-C5 163°	0.00
2	C1-C2-N3-C4 -66°; C2-N3-C4-C5 161°	0.58
3	C1-C2-N3-C4 -173°; C2-N3-C4-C5 -19°	0.63
4	C1-C2-N3-C4 -87°; C2-N3-C4-C5 -167°	0.92
5	C1-C2-N3-C4 -66°; C2-N3-C4-C5 -23°	1.08

**CCNc1cccnc1**

conformer	shape	ΔE (kcal/mol)
1	C1-C2-N3-C4 -173°; C2-N3-C4-C5 -19°	0.00
2	C1-C2-N3-C4 173°; C2-N3-C4-C5 -165°	0.32
3	C1-C2-N3-C4 -66°; C2-N3-C4-C5 -24°	0.50
4	C1-C2-N3-C4 -88°; C2-N3-C4-C5 -167°	1.27

19
CCNc1cccnc1 conformer 1, 0.00 kcal/mol
C -2.9610 1.1052 0.0378
C -1.4980 0.9659 -0.3303
N -0.9548 -0.2403 0.2622
C 0.4044 -0.5008 0.1861
C 1.2490 0.1127 -0.7370
C 2.5885 -0.2606 -0.7631
C 3.0496 -1.2168 0.1264
N 2.2533 -1.8087 1.0265
C 0.9762 -1.4550 1.0436
H -3.0821 1.1881 1.1184
H -3.5249 0.2398 -0.3057
H -3.3868 1.9981 -0.4149
H -0.9395 1.8546 -0.0110
H -1.3988 0.8971 -1.4149
H -1.3543 -0.4656 1.1589
H 0.8770 0.8617 -1.4202
H 3.2681 0.1960 -1.4683
H 4.0869 -1.5218 0.1289
H 0.3471 -1.9496 1.7768

19
CCNc1cccnc1 conformer 2, 0.32 kcal/mol
C -2.2578 1.7503 -1.4078
C -1.6821 0.6602 -0.5274
N -0.2464 0.5812 -0.7206
C 0.5202 -0.2527 0.0812
C 1.9099 -0.1075 0.1288
C 2.6531 -0.9808 0.9004
C 1.9972 -1.9853 1.6068
N 0.6752 -2.1396 1.5775
C -0.0402 -1.2900 0.8359
H -2.0515 1.5447 -2.4566
H -1.8265 2.7200 -1.1563
H -3.3351 1.8207 -1.2738
H -2.1233 -0.3000 -0.7978
H -1.9355 0.8469 0.5233
H 0.1834 1.4770 -0.8870
H 2.3902 0.6783 -0.4404
H 3.7283 -0.8904 0.9551
H 2.5509 -2.6854 2.2175
H -1.1099 -1.4475 0.8409

19
CCNc1cccnc1 conformer 3, 0.50 kcal/mol
C 0.2184 -2.4244 -0.6272
C 0.2465 -1.2758 -1.6274
N 0.8826 -0.0672 -1.1368
C 0.3291 0.6542 -0.0899
C -1.0223 0.6042 0.2500
C -1.4835 1.4234 1.2733
C -0.5970 2.2585 1.9345
N 0.7047 2.3132 1.6276
C 1.1391 1.5327 0.6475
H -0.2931 -3.2884 -1.0497
H -0.2977 -2.1350 0.2871
H 1.2315 -2.7244 -0.3621
H -0.7650 -1.0252 -1.9473
H 0.7825 -1.5753 -2.5269
H 1.8867 -0.1233 -1.0905
H -1.7039 -0.0541 -0.2677
H -2.5263 1.4073 1.5559
H -0.9293 2.9029 2.7367
H 2.1971 1.5967 0.4130

19
CCNc1cccnc1 conformer 4, 1.27 kcal/mol
C 0.8335 0.6816 -2.5463
C 1.4124 0.9623 -1.1681
N 1.2300 -0.1506 -0.2528
C 0.0823 -0.2805 0.5107
C 0.0419 -1.1917 1.5712
C -1.1234 -1.3281 2.3015
C -2.2295 -0.5542 1.9622
N -2.2130 0.3192 0.9571
C -1.0858 0.4488 0.2536
H -0.2328 0.4709 -2.4909
H 1.3215 -0.1840 -2.9899
H 0.9780 1.5391 -3.2029
H 0.9764 1.8756 -0.7514
H 2.4838 1.1365 -1.2549
H 2.0632 -0.4600 0.2136
H 0.9175 -1.7832 1.8073
H -1.1797 -2.0270 3.1235
H -3.1564 -0.6394 2.5125
H -1.1198 1.1647 -0.5558

**CCNc1nc(NC)c(F)s1**

conformer	shape	ΔE (kcal/mol)
1	C1-C2-N3-C4 -72°; C2-N3-C4-N5 -15°; N5-C6-N7-C8 -42°	0.00
2	C1-C2-N3-C4 -179°; C2-N3-C4-N5 -159°; N5-C6-N7-C8 -154°	0.04
3	C1-C2-N3-C4 -72°; C2-N3-C4-N5 -16°; N5-C6-N7-C8 -155°	0.05
4	C1-C2-N3-C4 -70°; C2-N3-C4-N5 153°; N5-C6-N7-C8 154°	0.13
5	C1-C2-N3-C4 -180°; C2-N3-C4-N5 14°; N5-C6-N7-C8 153°	0.17

**CCNc1nc([N+](=O)[O-])ns1**

conformer	shape	ΔE (kcal/mol)
1	C1-C2-N3-C4 -173°; C2-N3-C4-N5 -171°; N5-C6-N7-O8 5°	0.00
2	C1-C2-N3-C4 -76°; C2-N3-C4-N5 -9°; N5-C6-N7-O8 -165°	0.09
3	C1-C2-N3-C4 80°; C2-N3-C4-N5 -170°; N5-C6-N7-O8 5°	0.16
4	C1-C2-N3-C4 -172°; C2-N3-C4-N5 8°; N5-C6-N7-O8 180°	0.47

17
CCNc1nc([N+](=O)[O-])ns1 conformer 1, 0.00 kcal/mol
C 0.3171 -3.1946 0.0293
C 0.7331 -1.7947 -0.3703
N -0.1329 -0.8159 0.2595
C -0.0664 0.4888 -0.0427
N -0.7001 1.4374 0.6145
C -0.4128 2.5950 -0.0100
N -1.0046 3.8402 0.5232
O -1.6377 3.7444 1.5598
O -0.8106 4.8593 -0.1141
N 0.3588 2.6797 -1.0531
S 0.8499 1.1322 -1.3746
H -0.7091 -3.3931 -0.2731
H 0.9656 -3.9279 -0.4439
H 0.3937 -3.3272 1.1082
H 0.6498 -1.6737 -1.4529
H 1.7767 -1.6119 -0.0981
H -0.5704 -1.0380 1.1383

17
CCNc1nc([N+](=O)[O-])ns1 conformer 2, 0.09 kcal/mol
C 2.3382 -0.6624 0.1702
C 1.4526 -0.8573 -1.0481
N 0.6966 0.3412 -1.3983
C -0.3841 0.7046 -0.6895
N -0.9439 -0.0532 0.2301
C -2.0222 0.6189 0.6825
N -2.8368 -0.0103 1.7411
O -3.9391 0.4643 1.9457
O -2.3333 -0.9523 2.3285
N -2.3730 1.7924 0.2526
S -1.2500 2.2033 -0.8947
H 1.7347 -0.3942 1.0349
H 3.0733 0.1225 -0.0042
H 2.8700 -1.5848 0.3981
H 0.7304 -1.6505 -0.8702
H 2.0401 -1.1270 -1.9234
H 1.1466 1.0446 -1.9552

17
CCNc1nc([N+](=O)[O-])ns1 conformer 3, 0.16 kcal/mol
C -2.3640 0.0961 1.4378
C -1.5979 1.2458 0.8016
N -0.1657 1.0197 0.7398
C 0.4017 0.2598 -0.2084
N 1.6631 -0.1180 -0.1949
C 1.8680 -0.8208 -1.3253
N 3.2179 -1.3705 -1.5716
O 4.0400 -1.2211 -0.6848
O 3.3981 -1.9296 -2.6380
N 0.9435 -1.0492 -2.2100
S -0.4232 -0.3159 -1.6307
H -2.0571 -0.0424 2.4730
H -2.1839 -0.8336 0.9002
H -3.4336 0.2989 1.4209
H -1.7600 2.1701 1.3524
H -1.9478 1.4269 -0.2169
H 0.4008 1.1837 1.5549

17
CCNc1nc([N+](=O)[O-])ns1 conformer 4, 0.47 kcal/mol
C 1.3783 2.0054 -1.9069
C 0.4000 1.0648 -1.2364
N 0.7942 0.8534 0.1518
C 0.1821 -0.0694 0.9105
N -0.6831 -0.9422 0.4401
C -1.0505 -1.7215 1.4788
N -2.0270 -2.8021 1.2281
O -2.3377 -3.4959 2.1790
O -2.4421 -2.9099 0.0875
N -0.5992 -1.5703 2.6867
S 0.4547 -0.2951 2.6171
H 2.3833 1.5873 -1.9055
H 1.0794 2.1780 -2.9381
H 1.4031 2.9722 -1.4031
H 0.3868 0.0942 -1.7270
H -0.6165 1.4608 -1.2793
H 1.2941 1.5902 0.6168

**CCNc1ncco1**

conformer	shape	ΔE (kcal/mol)
1	C1-C2-N3-C4 -73°; C2-N3-C4-N5 -18°	0.00
2	C1-C2-N3-C4 174°; C2-N3-C4-N5 -18°	0.30
3	C1-C2-N3-C4 -67°; C2-N3-C4-N5 153°	0.93
4	C1-C2-N3-C4 180°; C2-N3-C4-N5 -155°	1.18
5	C1-C2-N3-C4 -87°; C2-N3-C4-N5 -162°	1.72

16
CCNc1ncco1 conformer 1, 0.00 kcal/mol
C -2.1025 0.7089 -0.4727
C -1.2832 0.9451 0.7858
N 0.1447 1.0825 0.5360
C 0.8411 -0.0374 0.2009
N 0.4915 -1.2738 0.3651
C 1.6088 -1.9849 -0.0776
C 2.5585 -1.1289 -0.4926
O 2.0721 0.1537 -0.3198
H -2.0100 1.5498 -1.1601
H -3.1563 0.5895 -0.2240
H -1.7653 -0.1944 -0.9773
H -1.4040 0.1132 1.4757
H -1.6088 1.8499 1.2960
H 0.4349 1.9044 0.0333
H 1.6346 -3.0589 -0.0642
H 3.5438 -1.2187 -0.9044

16
CCNc1ncco1 conformer 2, 0.30 kcal/mol
C 0.7266 0.1890 2.7028
C -0.1410 0.2582 1.4639
N 0.6538 -0.0504 0.2835
C -0.0001 -0.1450 -0.9073
N -1.2691 -0.3052 -1.1086
C -1.3630 -0.4082 -2.4984
C -0.1411 -0.2924 -3.0469
O 0.7663 -0.1186 -2.0188
H 1.1295 -0.8124 2.8392
H 0.1437 0.4525 3.5830
H 1.5611 0.8883 2.6362
H -0.9470 -0.4704 1.5106
H -0.6076 1.2434 1.3739
H 1.5400 0.4235 0.2186
H -2.3077 -0.5526 -2.9892
H 0.2557 -0.2995 -4.0426

16
CCNc1ncco1 conformer 3, 0.93 kcal/mol
C -1.5470 1.4759 -0.4875
C -1.1657 0.9591 0.8911
N 0.2603 0.7042 1.0533
C 0.8450 -0.3063 0.3473
N 2.0824 -0.3975 -0.0251
C 2.1490 -1.6565 -0.6207
C 0.9393 -2.2431 -0.5822
O 0.0712 -1.3711 0.0492
H -1.0487 2.4215 -0.6990
H -2.6229 1.6352 -0.5513
H -1.2625 0.7598 -1.2574
H -1.4476 1.6748 1.6611
H -1.6926 0.0325 1.1079
H 0.8498 1.5207 1.0680
H 3.0641 -2.0362 -1.0366
H 0.5259 -3.1731 -0.9181

16
CCNc1ncco1 conformer 4, 1.18 kcal/mol
C -1.9946 -1.9400 -0.1197
C -0.7929 -1.1527 0.3588
N -0.5687 -0.0178 -0.5277
C 0.4679 0.8340 -0.2844
N 0.5682 2.0764 -0.6364
C 1.8493 2.4287 -0.2144
C 2.4389 1.3758 0.3790
O 1.5458 0.3208 0.3438
H -2.8940 -1.3237 -0.1071
H -2.1692 -2.7955 0.5296
H -1.8396 -2.2994 -1.1351
H 0.0996 -1.7743 0.3389
H -0.9397 -0.8260 1.3929
H -1.3971 0.4860 -0.8008
H 2.2427 3.4167 -0.3679
H 3.3834 1.1910 0.8505

**CCOB(O)[C@]1(C(=O)O)CC[C@H](/N=C/c2cc[nH]n2)[C@H]1C(F)(F)Br**

conformer	shape	ΔE (kcal/mol)
1	C1-C2-O3-B4 164°; C2-O3-B4-O5 5°; O3-B4-O5-H30 1°; O3-B4-C6-C7 -89°; B4-C6-C7-O8 -135°	0.00
2	C1-C2-O3-B4 -116°; C2-O3-B4-O5 -173°; O3-B4-O5-H30 -1°; O3-B4-C6-C7 47°; B4-C6-C7-O8 30°	0.77
3	C1-C2-O3-B4 -177°; C2-O3-B4-O5 -6°; O3-B4-O5-H30 3°; O3-B4-C6-C7 -155°; B4-C6-C7-O8 35°	1.43
4	C1-C2-O3-B4 167°; C2-O3-B4-O5 4°; O3-B4-O5-H30 -171°; O3-B4-C6-C7 62°; B4-C6-C7-O8 -142°	2.73
5	C1-C2-O3-B4 158°; C2-O3-B4-O5 7°; O3-B4-O5-H30 5°; O3-B4-C6-C7 -108°; B4-C6-C7-O8 -144°	3.69